# Bond lengths and angles of CC(C)(CNO)c1ccccc1 (calculated, isolated molecules, atoms numbered as in the SMILES, hydrogens last)

bond     length (Å)
C1-C2    1.532
C2-C3    1.527
C2-C4    1.536
C4-N5    1.457
N5-O6    1.440
C2-C7    1.526
C7:C8    1.400
C8:C9    1.388
C9:C10   1.392
C10:C11  1.387
C11:C12  1.393
C12:C7   1.395

angle       value (degrees)
C1-C2-C3    108.4
C1-C2-C4    107.7
C1-C2-C7    109.4
C3-C2-C4    109.3
C3-C2-C7    112.5
C4-C2-C7    109.4
C2-C4-N5    110.8
C4-N5-O6    106.6
C2-C7-C8    119.6
C2-C7-C12   122.6
C8-C7-C12   117.8
C7-C8-C9    121.3
C8-C9-C10   120.2
C9-C10-C11  119.2